Conformers, calculated (gas phase, atoms numbered as in the SMILES, hydrogens last, from a machine-learned potential, ±0.1 kcal/mol)

NS(=O)(=O)[C@H]1NCCC[C@H]1F:

| conformer | shape | ΔE (kcal/mol) |
| --- | --- | --- |
| 1 | H12-N1-S2-O3 -51°; N1-S2-C5-N6 -58°; S2 on C5 equatorial; F11 on C10 axial | 0.00 |
| 2 | H12-N1-S2-O3 -156°; N1-S2-C5-N6 159°; S2 on C5 axial; F11 on C10 equatorial | 1.18 |
| 3 | H12-N1-S2-O3 13°; N1-S2-C5-N6 -49°; S2 on C5 equatorial; F11 on C10 axial | 2.65 |
| 4 | H12-N1-S2-O3 13°; N1-S2-C5-N6 72°; S2 on C5 equatorial; F11 on C10 axial | 2.75 |
| 5 | H12-N1-S2-O3 -128°; N1-S2-C5-N6 46°; S2 on C5 axial; F11 on C10 equatorial | 3.85 |

CC[C@H](Cl)C(=O)O:

| conformer | shape | ΔE (kcal/mol) |
| --- | --- | --- |
| 1 | C1-C2-C3-Cl4 -175°; C2-C3-C5-O6 29°; C3-C5-O7-H14 -177° | 0.00 |
| 2 | C1-C2-C3-Cl4 -65°; C2-C3-C5-O6 20°; C3-C5-O7-H14 -178° | 0.22 |
| 3 | C1-C2-C3-Cl4 -179°; C2-C3-C5-O6 -124°; C3-C5-O7-H14 179° | 0.26 |
| 4 | C1-C2-C3-Cl4 -66°; C2-C3-C5-O6 -118°; C3-C5-O7-H14 -179° | 0.45 |
| 5 | C1-C2-C3-Cl4 66°; C2-C3-C5-O6 -74°; C3-C5-O7-H14 -178° | 0.99 |

14
CC[C@H](Cl)C(=O)O conformer 1, 0.00 kcal/mol
C 0.457 -0.814 1.461
C 0.573 0.567 0.830
C 0.408 0.498 -0.673
Cl 0.683 2.104 -1.419
C -0.993 0.085 -1.076
O -1.984 0.305 -0.435
O -0.998 -0.564 -2.252
H 1.211 -1.494 1.062
H 0.601 -0.753 2.538
H -0.526 -1.247 1.282
H 1.548 1.004 1.042
H -0.187 1.238 1.227
H 1.129 -0.173 -1.132
H -1.922 -0.756 -2.457

14
CC[C@H](Cl)C(=O)O conformer 2, 0.22 kcal/mol
C 0.697 1.612 1.114
C -0.022 0.911 -0.026
C 0.084 -0.596 0.055
Cl 1.782 -1.141 -0.145
C -0.716 -1.290 -1.028
O -1.086 -0.772 -2.046
O -0.971 -2.569 -0.707
H 0.564 2.690 1.043
H 1.764 1.401 1.092
H 0.308 1.289 2.080
H -1.087 1.156 -0.010
H 0.358 1.234 -0.994
H -0.229 -0.973 1.027
H -1.448 -2.951 -1.454

14
CC[C@H](Cl)C(=O)O conformer 3, 0.26 kcal/mol
C -0.458 -0.337 1.566
C 0.042 -1.031 0.305
C -0.355 -0.265 -0.945
Cl 0.229 -1.110 -2.409
C 0.186 1.147 -0.966
O -0.497 2.128 -1.091
O 1.518 1.187 -0.799
H -0.193 -0.917 2.447
H -1.542 -0.222 1.550
H -0.018 0.654 1.676
H -0.377 -2.033 0.228
H 1.127 -1.128 0.322
H -1.434 -0.190 -1.042
H 1.771 2.117 -0.842

14
CC[C@H](Cl)C(=O)O conformer 4, 0.45 kcal/mol
C -1.756 0.961 0.358
C -0.502 0.133 0.584
C 0.392 0.078 -0.644
Cl -0.406 -0.792 -1.988
C 1.718 -0.586 -0.351
O 2.780 -0.033 -0.451
O 1.577 -1.850 0.079
H -2.359 0.992 1.264
H -2.363 0.539 -0.439
H -1.503 1.986 0.087
H 0.092 0.566 1.393
H -0.753 -0.886 0.876
H 0.616 1.074 -1.016
H 2.467 -2.181 0.250

CC(=O)NC(=O)N[Si](C)(C)C:

| conformer | shape | ΔE (kcal/mol) |
| --- | --- | --- |
| 1 | C1-C2-N4-C5 176°; C2-N4-C5-O6 -179°; N4-C5-N7-Si8 -179°; C5-N7-Si8-C9 -62°; hydrogen bond N7-H···O3 1.90 Å | 0.00 |
| 2 | C1-C2-N4-C5 0°; C2-N4-C5-O6 0°; N4-C5-N7-Si8 -180°; C5-N7-Si8-C9 180° | 5.13 |

O=C[C@H]1C[C@H]2[C@@H](CSc3cnco3)C[C@@H]21:

| conformer | shape | ΔE (kcal/mol) |
| --- | --- | --- |
| 1 | O1-C2-C3-C4 -6°; C5-C6-C7-S8 -81°; C6-C7-S8-C9 73°; C7-S8-C9-C10 -117° | 0.00 |
| 2 | O1-C2-C3-C4 -6°; C5-C6-C7-S8 -87°; C6-C7-S8-C9 62°; C7-S8-C9-C10 95° | 0.71 |
| 3 | O1-C2-C3-C4 -4°; C5-C6-C7-S8 -73°; C6-C7-S8-C9 -68°; C7-S8-C9-C10 -100° | 1.62 |